Computed conformers (gas phase, atoms numbered as in the SMILES, hydrogens last, ±0.1 kcal/mol)

CO[C@]1(O)CN[C@@H](B(O)O)NC1:

conformer,shape,energy above the lowest (kcal/mol)
1,C1-O2-C3-O4 -55°; O2-C3-O4-H16 -60°; N6-C7-B8-O9 -31°; C7-B8-O9-H21 180°; C7-B8-O10-H22 -5°; hydrogen bond O10-H···N11 2.14 Å,0.00
2,C1-O2-C3-O4 60°; O2-C3-O4-H16 -179°; N6-C7-B8-O9 151°; C7-B8-O9-H21 178°; C7-B8-O10-H22 -178°; O2 on C3 equatorial; O4 on C3 axial; B8 on C7 equatorial,2.63
3,C1-O2-C3-O4 -68°; O2-C3-O4-H16 -56°; N6-C7-B8-O9 160°; C7-B8-O9-H21 2°; C7-B8-O10-H22 1°; hydrogen bond O10-H···N6 2.30 Å,2.84
4,C1-O2-C3-O4 50°; O2-C3-O4-H16 -92°; N6-C7-B8-O9 104°; C7-B8-O9-H21 -178°; C7-B8-O10-H22 176°,11.01

CO[C@]1(O)CN[C@H](B(O)O)NC1:

conformer,shape,energy above the lowest (kcal/mol)
1,C1-O2-C3-O4 -56°; O2-C3-O4-H16 -141°; N6-C7-B8-O9 30°; C7-B8-O9-H21 176°; C7-B8-O10-H22 4°; O2 on C3 equatorial; O4 on C3 axial; B8 on C7 axial; hydrogen bond O4-H···N6 2.17 Å; hydrogen bond O10-H···N11 2.27 Å,0.00
2,C1-O2-C3-O4 65°; O2-C3-O4-H16 55°; N6-C7-B8-O9 28°; C7-B8-O9-H21 176°; C7-B8-O10-H22 5°; O2 on C3 equatorial; O4 on C3 axial; B8 on C7 axial,2.26
3,C1-O2-C3-O4 60°; O2-C3-O4-H16 -152°; N6-C7-B8-O9 35°; C7-B8-O9-H21 176°; C7-B8-O10-H22 -176°; O2 on C3 equatorial; O4 on C3 axial; B8 on C7 axial; hydrogen bond O4-H···N6 2.19 Å,7.13
4,C1-O2-C3-O4 -58°; O2-C3-O4-H16 -143°; N6-C7-B8-O9 41°; C7-B8-O9-H21 178°; C7-B8-O10-H22 -177°; O2 on C3 equatorial; O4 on C3 axial; B8 on C7 axial; hydrogen bond O4-H···N6 2.18 Å,7.42

CO[C@@]1(O)NC[C@@H](Cc2ccns2)[C@@H]1NC(C)=O:

conformer,shape,energy above the lowest (kcal/mol)
1,C1-O2-C3-O4 62°; O2-C3-O4-H22 89°; C6-C7-C8-C9 -177°; C7-C8-C9-C10 -115°; C7-C14-N15-C16 117°,0.00
2,C1-O2-C3-O4 61°; O2-C3-O4-H22 93°; C6-C7-C8-C9 46°; C7-C8-C9-C10 -99°; C7-C14-N15-C16 95°,0.97
3,C1-O2-C3-O4 62°; O2-C3-O4-H22 87°; C6-C7-C8-C9 -171°; C7-C8-C9-C10 61°; C7-C14-N15-C16 120°,1.24
4,C1-O2-C3-O4 -61°; O2-C3-O4-H22 -83°; C6-C7-C8-C9 -60°; C7-C8-C9-C10 112°; C7-C14-N15-C16 168°; hydrogen bond O4-H···O18 1.90 Å,2.07
5,C1-O2-C3-O4 176°; O2-C3-O4-H22 1°; C6-C7-C8-C9 -62°; C7-C8-C9-C10 114°; C7-C14-N15-C16 128°,2.69

CO[C@@]1(O)NC[C@H](Cc2ccns2)[C@H]1NC(C)=O:

conformer,shape,energy above the lowest (kcal/mol)
1,C1-O2-C3-O4 -64°; O2-C3-O4-H22 -72°; C6-C7-C8-C9 62°; C7-C8-C9-C10 -109°; C7-C14-N15-C16 -180°; hydrogen bond O4-H···O18 1.91 Å,0.00
2,C1-O2-C3-O4 -63°; O2-C3-O4-H22 -73°; C6-C7-C8-C9 62°; C7-C8-C9-C10 -114°; C7-C14-N15-C16 -179°; hydrogen bond O4-H···O18 1.91 Å,0.03
3,C1-O2-C3-O4 -63°; O2-C3-O4-H22 -72°; C6-C7-C8-C9 64°; C7-C8-C9-C10 75°; C7-C14-N15-C16 -179°; hydrogen bond O4-H···O18 1.92 Å,0.17
4,C1-O2-C3-O4 -62°; O2-C3-O4-H22 -76°; C6-C7-C8-C9 -65°; C7-C8-C9-C10 89°; C7-C14-N15-C16 -178°; hydrogen bond O4-H···O18 1.90 Å,0.34
5,C1-O2-C3-O4 -56°; O2-C3-O4-H22 93°; C6-C7-C8-C9 -179°; C7-C8-C9-C10 116°; C7-C14-N15-C16 55°; hydrogen bond N5-H···O18 2.15 Å,3.32

CO[C@@]1(O)c2c(cncc2S(N)(=O)=O)[C@@H]1OC(F)(F)F:

conformer,shape,energy above the lowest (kcal/mol)
1,C1-O2-C3-O4 -65°; O2-C3-O4-H24 -58°; C9-C10-S11-N12 118°; C10-S11-N12-H27 58°; C6-C15-O16-C17 171°; hydrogen bond N12-H···O4 2.26 Å,0.00
2,C1-O2-C3-O4 56°; O2-C3-O4-H24 72°; C9-C10-S11-N12 33°; C10-S11-N12-H27 -130°; C6-C15-O16-C17 165°; hydrogen bond O4-H···O13 2.12 Å,1.29
3,C1-O2-C3-O4 56°; O2-C3-O4-H24 72°; C9-C10-S11-N12 33°; C10-S11-N12-H27 -130°; C6-C15-O16-C17 92°; hydrogen bond O4-H···O13 2.12 Å,1.44
4,C1-O2-C3-O4 59°; O2-C3-O4-H24 75°; C9-C10-S11-N12 150°; C10-S11-N12-H27 117°; C6-C15-O16-C17 167°,2.32
5,C1-O2-C3-O4 -64°; O2-C3-O4-H24 -71°; C9-C10-S11-N12 30°; C10-S11-N12-H27 -127°; C6-C15-O16-C17 94°,3.15

CO[C@@]1(OC(C)(C)C)CCCCCN1:

conformer,shape,energy above the lowest (kcal/mol)
1,C1-O2-C3-O4 67°; O2-C3-O4-C5 63°; C3-O4-C5-C6 -43°,0.00
2,C1-O2-C3-O4 -170°; O2-C3-O4-C5 -40°; C3-O4-C5-C6 84°,0.39
3,C1-O2-C3-O4 -55°; O2-C3-O4-C5 -69°; C3-O4-C5-C6 -83°,0.63
4,C1-O2-C3-O4 -54°; O2-C3-O4-C5 -72°; C3-O4-C5-C6 159°,0.98
5,C1-O2-C3-O4 -56°; O2-C3-O4-C5 -75°; C3-O4-C5-C6 -83°,2.53